# Bonds broken and formed, calculated (gas phase, 298.15 K, bond dissociation enthalpies in kcal/mol, machine-learned potential, ±0.5 kcal/mol)

NC(CBr)C[N+](=O)[O-] + O (water) → NC(CO)CBr + O=[NH+][O-]; broken C-N in NC(CBr)C[N+](=O)[O-] 61.5, O-H in O (water) 118.6; formed C-O in NC(CO)CBr 96.6, N-H in O=[NH+][O-] 70.4; ΔH 180.1 - 167.0 = 13.1 kcal/mol

NC(CC(=O)O)CC1CC1 + ClCl (chlorine) → O=C(O)CC(Cl)CC1CC1 + NCl; broken C-N in NC(CC(=O)O)CC1CC1 88.7, Cl-Cl in ClCl (chlorine) 57.8; formed C-Cl in O=C(O)CC(Cl)CC1CC1 85.8, N-Cl in NCl 61.3; ΔH 146.5 - 147.1 = -0.6 kcal/mol